Computed proton affinities of CS(=O)CC(CN)c1ccc([N+](=O)[O-])cc1 (isolated molecules, 298.15 K, machine-learned potential, ±3 kJ/mol)

ion formed: atom, proton affinity (kJ/mol)
CS(=O)CC(C[NH3+])c1ccc([N+](=O)[O-])cc1: N, 960